Bond strengths, calculated (isolated molecules, 298.15 K, some bonds left out, ±0.4 kcal/mol):

N=C(Cl)Cc1ccc([N+](=O)[O-])cc1:

| bond | radicals formed | bond dissociation enthalpy (kcal/mol) |
| --- | --- | --- |
| C-C | N=[C]Cl + [CH2]c1ccc([N+](=O)[O-])cc1 | 79.3 |
| C-H | N=C(Cl)[CH]c1ccc([N+](=O)[O-])cc1 + [H] (hydrogen atom) | 83.9 |
| C-Cl | N=[C]Cc1ccc([N+](=O)[O-])cc1 + [Cl] (chlorine atom) | 86.9 |
| C-C | [CH2]C(=N)Cl + O=[N+]([O-])c1cc[c]cc1 | 95.5 |
| N-H | [N]=C(Cl)Cc1ccc([N+](=O)[O-])cc1 + [H] (hydrogen atom) | 96.5 |
| C-H | N=C(Cl)Cc1[c]cc([N+](=O)[O-])cc1 + [H] (hydrogen atom) | 113.8 |
| C-H | N=C(Cl)Cc1c[c]c([N+](=O)[O-])cc1 + [H] (hydrogen atom) | 115.6 |

N=C(N)CC(F)(F)F:

| bond | radicals formed | bond dissociation enthalpy (kcal/mol) |
| --- | --- | --- |
| C-C | N=[C]N + [CH2]C(F)(F)F | 90.8 |
| C-C | [CH2]C(=N)N + F[C](F)F | 92.4 |
| N-H | [N]=C(N)CC(F)(F)F + [H] (hydrogen atom) | 96.6 |
| C-H | N=C(N)[CH]C(F)(F)F + [H] (hydrogen atom) | 96.6 |
| C-N | N=[C]CC(F)(F)F + [NH2] (amino radical) | 97.4 |
| N-H | [NH]C(=N)CC(F)(F)F + [H] (hydrogen atom) | 101.3 |
| C-F | N=C(N)C[C](F)F + [F] (fluorine atom) | 126.8 |

N=C(N)CC(F)F:

| bond | radicals formed | bond dissociation enthalpy (kcal/mol) |
| --- | --- | --- |
| C-C | [CH2]C(=N)N + F[CH]F | 88.3 |
| C-C | N=[C]N + [CH2]C(F)F | 91.3 |
| C-H | N=C(N)[CH]C(F)F + [H] (hydrogen atom) | 95.4 |
| N-H | [N]=C(N)CC(F)F + [H] (hydrogen atom) | 96.1 |
| C-N | N=[C]CC(F)F + [NH2] (amino radical) | 97.6 |
| N-H | [NH]C(=N)CC(F)F + [H] (hydrogen atom) | 101.1 |
| C-H | N=C(N)C[C](F)F + [H] (hydrogen atom) | 101.8 |
| C-F | N=C(N)C[CH]F + [F] (fluorine atom) | 120.6 |

N=C(N)CC1CO1:

| bond | radicals formed | bond dissociation enthalpy (kcal/mol) |
| --- | --- | --- |
| C-C | N=[C]N + [CH2]C1CO1 | 88.8 |
| C-C | [CH2]C(=N)N + [CH]1CO1 | 90.7 |
| C-H | N=C(N)[CH]C1CO1 + [H] (hydrogen atom) | 91.7 |
| N-H | [N]=C(N)CC1CO1 + [H] (hydrogen atom) | 95.8 |
| C-N | N=[C]CC1CO1 + [NH2] (amino radical) | 98.3 |
| N-H | [NH]C(=N)CC1CO1 + [H] (hydrogen atom) | 101.5 |
| C-H | N=C(N)C[C]1CO1 + [H] (hydrogen atom) | 102.4 |
| C-H | N=C(N)CC1[CH]O1 + [H] (hydrogen atom) | 104.5 |